**Conformers of CN(CC(F)(F)F)C(=O)Cc1ccc(N)cc1, computed (gas phase, atoms numbered as in the SMILES, hydrogens last, from a machine-learned potential, ±0.4 kJ/mol)**

| conformer | shape | ΔE (kJ/mol) |
| --- | --- | --- |
| 1 | C1-N2-C3-C4 -76°; N2-C3-C4-F5 64°; C1-N2-C8-O9 177°; N2-C8-C10-C11 67°; C8-C10-C11-C12 40° | 0.00 |
| 2 | C1-N2-C3-C4 75°; N2-C3-C4-F5 177°; C1-N2-C8-O9 -177°; N2-C8-C10-C11 -68°; C8-C10-C11-C12 138° | 0.15 |
| 3 | C1-N2-C3-C4 -85°; N2-C3-C4-F5 60°; C1-N2-C8-O9 2°; N2-C8-C10-C11 75°; C8-C10-C11-C12 41° | 0.92 |
| 4 | C1-N2-C3-C4 -83°; N2-C3-C4-F5 61°; C1-N2-C8-O9 1°; N2-C8-C10-C11 74°; C8-C10-C11-C12 42° | 1.36 |
| 5 | C1-N2-C3-C4 -89°; N2-C3-C4-F5 -58°; C1-N2-C8-O9 -171°; N2-C8-C10-C11 -75°; C8-C10-C11-C12 -46° | 2.17 |